# Geometry and vibrations, calculated (isolated molecules, Å, at the energy minimum)

## CO[C@]12C[C@H](NO)[C@@H](CN)[C@@H]1CCCS2, C10H20N2O2S

35
C10H20N2O2S
H -1.3966 -1.0891 1.9412
O 0.8672 -0.9328 1.1897
H -3.0683 1.6918 -2.5325
C -1.5925 0.5522 0.8006
C -1.2807 -0.2390 -0.4921
C 0.7879 0.3435 0.5653
O -2.2521 0.2678 3.0397
H -0.2087 2.2230 0.7804
H 2.2110 -0.3689 2.6669
H -0.1721 1.3233 2.2954
C 2.3832 -0.4197 -1.9042
N -2.2409 1.4604 -2.0012
C 0.9548 -0.9033 -1.6527
H 0.2097 1.0724 -1.3129
H 2.3596 0.5027 -2.4894
H -1.4520 1.6599 -2.6006
H 1.4475 -1.9698 2.8139
S 2.4214 1.1233 0.4253
H 2.9237 -1.1642 -2.4933
C -2.2614 0.0475 -1.6200
C 3.1586 -0.1670 -0.6173
H -3.2651 -0.1867 -1.2632
C 0.1793 0.0977 -0.8167
H 0.9731 -1.8647 -1.1357
H 0.5197 -0.5074 3.2030
C -0.2688 1.2257 1.2169
N -2.1267 -0.4038 1.7698
H 0.4485 -1.0593 -2.6083
H -2.0547 -0.6275 -2.4588
H -2.3605 1.3016 0.6222
C 1.2834 -0.9296 2.5462
H -1.3458 -1.3068 -0.2626
H 4.1689 0.1792 -0.8313
H -3.1815 0.1490 3.2437
H 3.2310 -1.0814 -0.0277

Harmonic vibrations (cm^-1): 46, 86, 99, 106, 133, 148, 177, 187, 212, 224, 250, 259, 294, 301, 308, 319, 328, 368, 407, 431, 468, 505, 533, 561, 606, 662, 686, 760, 825, 840, 854, 877, 885, 907, 921, 941, 950, 986, 1006, 1032, 1050, 1068, 1088, 1096, 1109, 1119, 1133, 1146, 1160, 1183, 1189, 1214, 1224, 1240, 1256, 1256, 1281, 1290, 1305, 1323, 1334, 1339, 1363, 1363, 1384, 1391, 1404, 1411, 1420, 1465, 1469, 1484, 1485, 1495, 1503, 1510, 1515, 1528, 1664, 2988, 3020, 3025, 3029, 3034, 3041, 3052, 3070, 3071, 3075, 3085, 3091, 3102, 3112, 3135, 3138, 3478, 3516, 3599, 3841
Zero-point energy: 809.0 kJ/mol
Entropy at 298.15 K (vibrations below 60 cm^-1 counted as 60): 516.6 J/(mol K)
Rotational constants (GHz): 0.702, 0.494, 0.352

## C#CCCC(O)(O)OC, C6H10O3

19
C6H10O3
H -0.9855 -1.1091 -0.3943
H 1.5361 -1.4533 0.5344
O -0.2767 1.2543 0.4233
H 2.4822 -0.4364 -1.5402
H 2.0979 0.1985 0.7911
C 0.0010 -0.0315 0.8763
C 0.5238 -0.9678 -2.0126
H -0.5573 -0.7000 2.5715
C -1.4710 1.8229 0.9417
C 1.3509 -0.4099 0.2844
H -0.9703 -2.1992 -3.1947
H 1.3162 0.8759 -1.4391
H -1.5524 2.8069 0.4920
H -2.3385 1.2227 0.6716
H -1.4141 1.9186 2.0244
O 0.0862 -0.0549 2.2694
O -1.0207 -0.9344 0.5542
C 1.4713 -0.1798 -1.2233
C -0.2791 -1.6236 -2.6303

Harmonic vibrations (cm^-1): 47, 87, 140, 148, 182, 192, 232, 305, 342, 374, 410, 438, 520, 545, 586, 637, 643, 663, 794, 838, 916, 948, 1040, 1086, 1096, 1112, 1185, 1200, 1227, 1244, 1257, 1359, 1361, 1379, 1446, 1474, 1480, 1486, 1500, 1528, 2168, 3047, 3063, 3075, 3112, 3122, 3133, 3156, 3458, 3742, 3845
Zero-point energy: 408.9 kJ/mol
Entropy at 298.15 K (vibrations below 60 cm^-1 counted as 60): 414.3 J/(mol K)
Rotational constants (GHz): 2.590, 1.135, 1.068